Computed bond dissociation enthalpies of COc1ccc2ccc(C#N)nc2c1 (gas phase, 298.15 K, ±2 kJ/mol):

bond: radicals formed | bond dissociation enthalpy (kJ/mol)
C-C: COc1ccc2cc[c]nc2c1 + [C]#N | 525
C-H: COc1[c]c2nc(C#N)ccc2cc1 + hydrogen atom ([H]) | 484
C-H: COc1[c]cc2ccc(C#N)nc2c1 + hydrogen atom ([H]) | 482
C-H: COc1ccc2c[c]c(C#N)nc2c1 + hydrogen atom ([H]) | 481
C-H: COc1c[c]c2ccc(C#N)nc2c1 + hydrogen atom ([H]) | 474
C-H: COc1ccc2[c]cc(C#N)nc2c1 + hydrogen atom ([H]) | 473
C-O: methoxy radical (C[O]) + N#Cc1ccc2cc[c]cc2n1 | 436
C-H: [CH2]Oc1ccc2ccc(C#N)nc2c1 + hydrogen atom ([H]) | 413
C-O: methyl radical ([CH3]) + N#Cc1ccc2ccc([O])cc2n1 | 284